Calculated conformers (isolated molecules, atoms numbered as in the SMILES, hydrogens last, ±0.1 kcal/mol)

C=C[C@@H]1[C@H](NO)[C@@H](C(C)=O)[C@H]2C[C@@H](NC)[C@H](C(=O)OC)[C@H]12

conformer: shape | energy above the lowest (kcal/mol)
1: C1-C2-C3-C4 -113°; C3-C4-N5-O6 -81°; C4-N5-O6-H28 111°; C4-C7-C8-C9 -156°; C12-C13-N14-C15 -173° | 0.00
2: C1-C2-C3-C4 -120°; C3-C4-N5-O6 70°; C4-N5-O6-H28 -107°; C4-C7-C8-C9 -153°; C12-C13-N14-C15 -62° | 0.94
3: C1-C2-C3-C4 -120°; C3-C4-N5-O6 164°; C4-N5-O6-H28 134°; C4-C7-C8-C9 -150°; C12-C13-N14-C15 -67° | 1.21
4: C1-C2-C3-C4 37°; C3-C4-N5-O6 -174°; C4-N5-O6-H28 -117°; C4-C7-C8-C9 -144°; C12-C13-N14-C15 -161° | 2.40
5: C1-C2-C3-C4 35°; C3-C4-N5-O6 59°; C4-N5-O6-H28 122°; C4-C7-C8-C9 -152°; C12-C13-N14-C15 -173° | 3.65

C=C[C@@H]1[C@@H](O)[C@@H](NS(=O)(=O)[C@H]2CCC[C@H](F)S2)N(B(O)O)C1(Br)Br

1: C1-C2-C3-C4 -128°; C3-C4-O5-H30 173°; C4-C6-N7-S8 -83°; C6-N7-S8-O9 148°; N7-S8-C11-C12 -178°; S8 on C11 equatorial; F16 on C15 axial; hydrogen bond O5-H···O10 2.05 Å | 0.00
2: C1-C2-C3-C4 -15°; C3-C4-O5-H30 56°; C4-C6-N7-S8 55°; C6-N7-S8-O9 -47°; N7-S8-C11-C12 68°; S8 on C11 equatorial; F16 on C15 axial; hydrogen bond O5-H···O9 1.89 Å | 2.59
3: C1-C2-C3-C4 -113°; C3-C4-O5-H30 -59°; C4-C6-N7-S8 62°; C6-N7-S8-O9 135°; N7-S8-C11-C12 179°; S8 on C11 equatorial; F16 on C15 axial | 6.35
4: C1-C2-C3-C4 14°; C3-C4-O5-H30 79°; C4-C6-N7-S8 71°; C6-N7-S8-O9 -19°; N7-S8-C11-C12 148°; S8 on C11 equatorial; F16 on C15 axial; hydrogen bond O5-H···O9 1.86 Å | 8.91